Calculated electron affinities of radicals (isolated molecules, 298.15 K, ±1.9 kJ/mol)

radical: anion, electron affinity (kJ/mol)
- CC(C)(C)C(Br)C[S]: CC(C)(C)C(Br)C[S-], 231